Conformers (computed, gas phase, atoms numbered as in the SMILES, hydrogens last, ±0.004 eV)

CC(=O)c1cccc(/C=C\CN)c1

{"conformer": "1", "shape": "C1-C2-C4-C5 176°; C7-C8-C9-C10 146°; C9-C10-C11-N12 92°; C10-C11-N12-H24 164°", "energy_above_the_lowest_ev": 0.000}
{"conformer": "2", "shape": "C1-C2-C4-C5 0°; C7-C8-C9-C10 -147°; C9-C10-C11-N12 145°; C10-C11-N12-H24 176°", "energy_above_the_lowest_ev": 0.022}
{"conformer": "3", "shape": "C1-C2-C4-C5 -179°; C7-C8-C9-C10 -142°; C9-C10-C11-N12 141°; C10-C11-N12-H24 -66°", "energy_above_the_lowest_ev": 0.030}
{"conformer": "4", "shape": "C1-C2-C4-C5 1°; C7-C8-C9-C10 -141°; C9-C10-C11-N12 -113°; C10-C11-N12-H24 64°", "energy_above_the_lowest_ev": 0.036}
{"conformer": "5", "shape": "C1-C2-C4-C5 2°; C7-C8-C9-C10 -41°; C9-C10-C11-N12 108°; C10-C11-N12-H24 65°", "energy_above_the_lowest_ev": 0.061}

c1nc2cn[nH]c2c2c1CCCC2

{"conformer": "1", "shape": "differs in other angles", "energy_above_the_lowest_ev": 0.000}
{"conformer": "2", "shape": "differs in other angles", "energy_above_the_lowest_ev": 0.160}

ONc1ncnc2c[nH]cc12

{"conformer": "1", "shape": "H12-O1-N2-C3 -6°; O1-N2-C3-N4 13°; hydrogen bond O1-H···N4 1.91 Å", "energy_above_the_lowest_ev": 0.000}
{"conformer": "2", "shape": "H12-O1-N2-C3 -126°; O1-N2-C3-N4 -153°", "energy_above_the_lowest_ev": 0.034}
{"conformer": "3", "shape": "H12-O1-N2-C3 61°; O1-N2-C3-N4 -153°", "energy_above_the_lowest_ev": 0.113}

CS[C@H]1[C@H](F)[C@]1(O[C@@](C)([C@@H](C)c1cncs1)C(C)(C)C)[Si](C)(C)C

{"conformer": "1", "shape": "C1-S2-C3-C4 -144°; C4-C6-O7-C8 -81°; C6-O7-C8-C9 -49°; O7-C8-C10-C11 57°; C8-C10-C12-C13 -117°", "energy_above_the_lowest_ev": 0.000}
{"conformer": "2", "shape": "C1-S2-C3-C4 83°; C4-C6-O7-C8 -51°; C6-O7-C8-C9 -20°; O7-C8-C10-C11 62°; C8-C10-C12-C13 -116°", "energy_above_the_lowest_ev": 0.033}
{"conformer": "3", "shape": "C1-S2-C3-C4 82°; C4-C6-O7-C8 -39°; C6-O7-C8-C9 53°; O7-C8-C10-C11 -63°; C8-C10-C12-C13 120°", "energy_above_the_lowest_ev": 0.062}
{"conformer": "4", "shape": "C1-S2-C3-C4 -147°; C4-C6-O7-C8 -100°; C6-O7-C8-C9 -35°; O7-C8-C10-C11 -73°; C8-C10-C12-C13 122°", "energy_above_the_lowest_ev": 0.108}
{"conformer": "5", "shape": "C1-S2-C3-C4 -151°; C4-C6-O7-C8 -107°; C6-O7-C8-C9 -26°; O7-C8-C10-C11 -161°; C8-C10-C12-C13 111°", "energy_above_the_lowest_ev": 0.126}

CS[C@H]1[C@H](F)[C@@]1(O[C@](C)([C@H](C)c1cncs1)C(C)(C)C)[Si](C)(C)C

{"conformer": "1", "shape": "C1-S2-C3-C4 70°; C4-C6-O7-C8 -144°; C6-O7-C8-C9 23°; O7-C8-C10-C11 -59°; C8-C10-C12-C13 116°", "energy_above_the_lowest_ev": 0.000}
{"conformer": "2", "shape": "C1-S2-C3-C4 73°; C4-C6-O7-C8 -121°; C6-O7-C8-C9 -7°; O7-C8-C10-C11 71°; C8-C10-C12-C13 -127°", "energy_above_the_lowest_ev": 0.039}
{"conformer": "3", "shape": "C1-S2-C3-C4 -161°; C4-C6-O7-C8 -147°; C6-O7-C8-C9 -34°; O7-C8-C10-C11 66°; C8-C10-C12-C13 -125°", "energy_above_the_lowest_ev": 0.069}
{"conformer": "4", "shape": "C1-S2-C3-C4 -168°; C4-C6-O7-C8 -123°; C6-O7-C8-C9 -7°; O7-C8-C10-C11 72°; C8-C10-C12-C13 -128°", "energy_above_the_lowest_ev": 0.070}
{"conformer": "5", "shape": "C1-S2-C3-C4 -164°; C4-C6-O7-C8 -127°; C6-O7-C8-C9 -1°; O7-C8-C10-C11 77°; C8-C10-C12-C13 47°", "energy_above_the_lowest_ev": 0.110}

Cn1nnc(/N=C\c2nnc[nH]2)c1CCCc1cc(N)ccn1

{"conformer": "1", "shape": "N4-C5-N6-C7 -23°; N6-C7-C8-N9 -164°; C5-C13-C14-C15 -101°; C13-C14-C15-C16 62°; C14-C15-C16-C17 -73°; hydrogen bond N12-H···N4 1.79 Å", "energy_above_the_lowest_ev": 0.000}
{"conformer": "2", "shape": "N4-C5-N6-C7 -40°; N6-C7-C8-N9 -153°; C5-C13-C14-C15 -106°; C13-C14-C15-C16 56°; C14-C15-C16-C17 62°; hydrogen bond N12-H···N4 1.87 Å; hydrogen bond N20-H···N9 2.15 Å", "energy_above_the_lowest_ev": 0.142}
{"conformer": "3", "shape": "N4-C5-N6-C7 -1°; N6-C7-C8-N9 -179°; C5-C13-C14-C15 -96°; C13-C14-C15-C16 75°; C14-C15-C16-C17 74°; hydrogen bond N12-H···N4 1.83 Å", "energy_above_the_lowest_ev": 0.310}
{"conformer": "4", "shape": "N4-C5-N6-C7 -1°; N6-C7-C8-N9 -179°; C5-C13-C14-C15 -78°; C13-C14-C15-C16 174°; C14-C15-C16-C17 -59°; hydrogen bond N12-H···N4 1.83 Å", "energy_above_the_lowest_ev": 0.370}
{"conformer": "5", "shape": "N4-C5-N6-C7 -2°; N6-C7-C8-N9 -179°; C5-C13-C14-C15 -73°; C13-C14-C15-C16 -62°; C14-C15-C16-C17 -178°; hydrogen bond N12-H···N4 1.83 Å", "energy_above_the_lowest_ev": 0.372}